One bond to hydrogen stretched or pressed, calculated positions (Å) and forces (eV/Å, ±0.009). Atoms in the order of the SMILES, hydrogens last

| molecule | bond | relaxed length (Å) | length (Å) | force on H, away from its neighbour (eV/Å) | energy above the relaxed shape (eV) |
| --- | --- | --- | --- | --- | --- |
| Cc1ccc(/C=N\OC(=O)CC(=O)O)cc1 | C4–H21 | 1.077 | 1.399 | -5.047 | 1.088 |
| C[S@@](=O)C[C@@H](O)Oc1ccccc1 | C5–H19 | 1.093 | 1.202 | -2.523 | 0.152 |

Cc1ccc(/C=N\OC(=O)CC(=O)O)cc1

atom x y z Fx Fy Fz
C1 -0.182 4.177 -2.632 -0.021 -0.049 0.000
C2 0.100 2.995 -1.751 0.048 0.021 0.020
C3 -0.663 1.831 -1.858 -0.176 -0.201 -0.051
C4 -0.411 0.718 -1.070 -2.610 -3.518 -0.567
C5 0.631 0.746 -0.132 -0.106 -0.329 0.061
C6 1.005 -0.336 0.779 -0.046 0.039 -0.054
N7 0.601 -1.542 0.935 0.010 -0.014 0.017
O8 -0.406 -1.886 0.010 0.037 -0.214 0.114
C9 -0.919 -3.135 0.216 0.021 -0.016 0.011
O10 -1.752 -3.528 -0.545 -0.005 0.016 -0.002
C11 -0.374 -3.929 1.374 -0.004 -0.023 0.007
C12 -0.716 -3.299 2.697 -0.017 0.034 0.015
O13 -1.607 -2.516 2.885 0.016 -0.020 -0.012
O14 0.078 -3.765 3.678 -0.001 0.006 0.025
C15 1.393 1.915 -0.022 -0.007 0.068 -0.040
C16 1.134 3.020 -0.819 0.023 0.032 0.012
H17 0.311 5.072 -2.262 0.015 0.012 0.014
H18 -1.252 4.372 -2.690 -0.005 0.005 -0.005
H19 0.172 3.993 -3.647 0.002 0.001 -0.004
H20 -1.476 1.794 -2.571 0.001 0.020 -0.006
H21 -1.206 -0.424 -1.212 2.815 4.165 0.455
H22 1.789 -0.099 1.488 0.027 0.003 0.022
H23 0.704 -4.044 1.300 -0.009 0.005 0.000
H24 -0.844 -4.910 1.330 0.007 -0.003 0.000
H25 -0.228 -3.349 4.494 0.008 -0.012 -0.026
H26 2.196 1.956 0.703 -0.017 -0.016 -0.006
H27 1.738 3.912 -0.712 -0.006 -0.012 0.003

C[S@@](=O)C[C@@H](O)Oc1ccccc1

atom x y z Fx Fy Fz
C1 0.299 -3.107 -0.976 -0.015 -0.007 0.004
S2 -0.819 -2.547 -2.259 -0.005 -0.002 0.018
O3 -2.170 -2.451 -1.625 -0.012 -0.002 0.000
C4 -0.230 -0.847 -2.492 0.011 0.119 -0.027
C5 -0.594 0.148 -1.396 0.584 2.004 -0.600
O6 -1.953 0.201 -1.149 0.161 0.145 -0.028
O7 0.172 -0.208 -0.258 -0.064 0.123 -0.132
C8 0.308 0.735 0.730 0.026 -0.004 0.056
C9 -0.462 1.890 0.818 -0.022 0.000 -0.008
C10 -0.218 2.785 1.858 -0.001 0.014 0.008
C11 0.764 2.533 2.806 0.002 -0.036 -0.039
C12 1.515 1.364 2.713 0.006 0.022 0.045
C13 1.293 0.468 1.680 -0.029 0.006 -0.043
H14 0.037 -4.148 -0.800 0.008 0.008 0.001
H15 0.156 -2.507 -0.084 0.005 -0.003 -0.008
H16 1.322 -3.037 -1.341 0.004 0.001 0.002
H17 0.847 -0.892 -2.643 0.005 -0.001 -0.002
H18 -0.705 -0.524 -3.419 0.008 -0.007 0.026
H19 -0.260 1.250 -1.742 -0.694 -2.316 0.722
H20 -2.287 -0.714 -1.140 0.003 -0.057 -0.004
H21 -1.261 2.076 0.118 0.007 0.000 0.006
H22 -0.817 3.683 1.926 0.003 -0.009 0.000
H23 0.939 3.233 3.609 0.003 0.010 0.017
H24 2.281 1.151 3.446 -0.007 0.005 -0.012
H25 1.874 -0.438 1.588 0.009 -0.011 0.002